## Enthalpies of isomers (calculated, isolated molecules, 298.15 K, from a machine-learned potential, ±0.9 kJ/mol)

### C10H12

isomer,ΔH relative to the lowest isomer listed (kJ/mol)
C#C[C@H]1CCC=C[C@@H]1C=C,0.0
C#C[C@H]1CCC=C[C@H]1C=C,0.7

### C12H12O

isomer,ΔH relative to the lowest isomer listed (kJ/mol)
C=C[C@@H]1C=C[C@H](c2ccco2)C=C1,0.0
C=C[C@@H]1C=C[C@@H](c2ccco2)C=C1,1.0